**Bond strengths (computed, gas phase, 298.15 K, some bonds left out, ±0.4 kcal/mol)**

CC(=O)CC(Cl)Cl:

bond	radicals formed	bond dissociation enthalpy (kcal/mol)
C-C	[CH3] + O=[C]CC(Cl)Cl	86.1
C-C	C[C]=O + [CH2]C(Cl)Cl	83.4
C-C	[CH2]C(C)=O + Cl[CH]Cl	81.1
C-Cl	CC(=O)C[CH]Cl + [Cl]	79.5
C-H	[CH2]C(=O)CC(Cl)Cl + [H]	96.3
C-H	CC(=O)[CH]C(Cl)Cl + [H]	93.6
C-H	CC(=O)C[C](Cl)Cl + [H]	95.4

SC1CCC(C2CC2)C1:

bond	radicals formed	bond dissociation enthalpy (kcal/mol)
C-S	[SH] + [CH]1CCC(C2CC2)C1	71.8
C-C	SC1C[CH]CC1 + [CH]1CC1	95.0
S-H	[S]C1CCC(C2CC2)C1 + [H]	87.2
C-H	S[C]1CCC(C2CC2)C1 + [H]	90.7
C-H	SC1[CH]CC(C2CC2)C1 + [H]	96.1
C-H	SC1C[CH]C(C2CC2)C1 + [H]	96.5
C-H	SC1CC[C](C2CC2)C1 + [H]	92.8
C-H	SC1CCC([C]2CC2)C1 + [H]	106.0
C-H	SC1CCC(C2[CH]C2)C1 + [H]	108.7
C-H	SC1[CH]C(C2CC2)CC1 + [H]	96.3

C#Cn1cnc(CC)n1:

bond	radicals formed	bond dissociation enthalpy (kcal/mol)
C-N	[C]#C + CCC1=N[N]C=N1	117.7
C-C	C#Cn1cn[c]n1 + [CH2]C	111.9
C-C	C#Cn1cnc([CH2])n1 + [CH3]	81.0
C-H	[C]#Cn1cnc(CC)n1 + [H]	127.3
C-H	C#Cn1[c]nc(CC)n1 + [H]	118.9
C-H	C#Cn1cnc([CH]C)n1 + [H]	89.7
C-H	C#Cn1cnc(C[CH2])n1 + [H]	102.2

CNC1NCCCS1:

bond	radicals formed	bond dissociation enthalpy (kcal/mol)
C-N	[CH3] + [NH]C1NCCCS1	81.1
C-N	C[NH] + [CH]1NCCCS1	76.5
C-H	[CH2]NC1NCCCS1 + [H]	93.4
N-H	C[N]C1NCCCS1 + [H]	97.5
C-H	CN[C]1NCCCS1 + [H]	88.3
N-H	CNC1[N]CCCS1 + [H]	93.9
C-H	CNC1NC[CH]CS1 + [H]	98.7
C-H	CNC1NCC[CH]S1 + [H]	92.9

CSC1CSSC1:

bond	radicals formed	bond dissociation enthalpy (kcal/mol)
C-S	[CH3] + [S]C1CSSC1	74.4
C-S	C[S] + [CH]1CSSC1	69.6
C-H	[CH2]SC1CSSC1 + [H]	93.4
C-H	CS[C]1CSSC1 + [H]	90.5
C-H	CSC1[CH]SSC1 + [H]	90.8

CCCC=NCCN:

bond	radicals formed	bond dissociation enthalpy (kcal/mol)
C-C	[CH3] + [CH2]CC=NCCN	89.9
C-C	[CH2]C + [CH2]C=NCCN	77.6
C-C	[CH2]CC + [CH]=NCCN	90.3
C-N	CCCC=[N] + [CH2]CN	76.4
C-C	[CH2]N=CCCC + [CH2]N	72.3
C-N	[CH2]CN=CCCC + [NH2]	87.3
C-H	[CH2]CCC=NCCN + [H]	101.6
C-H	C[CH]CC=NCCN + [H]	99.0
C-H	CC[CH]C=NCCN + [H]	87.5
C-H	CCC[C]=NCCN + [H]	96.8
C-H	CCCC=N[CH]CN + [H]	87.5
C-H	CCCC=NC[CH]N + [H]	92.9
N-H	CCCC=NCC[NH] + [H]	99.9

Cc1nc(Br)c[nH]1:

bond	radicals formed	bond dissociation enthalpy (kcal/mol)
C-C	[CH3] + Brc1c[nH][c]n1	110.9
C-Br	Cc1n[c]c[nH]1 + [Br]	85.3
C-H	[CH2]c1nc(Br)c[nH]1 + [H]	89.7
C-H	Cc1nc(Br)[c][nH]1 + [H]	121.8
N-H	CC1=NC(Br)=C[N]1 + [H]	90.4

OCC1CCCC1:

bond	radicals formed	bond dissociation enthalpy (kcal/mol)
C-O	[OH] + [CH2]C1CCCC1	93.9
C-C	[CH2]O + [CH]1CCCC1	82.9
O-H	[O]CC1CCCC1 + [H]	104.4
C-H	O[CH]C1CCCC1 + [H]	95.1
C-H	OC[C]1CCCC1 + [H]	95.2
C-H	OCC1[CH]CCC1 + [H]	96.3
C-H	OCC1C[CH]CC1 + [H]	96.2